Geometry, computed (gas phase, Å, at the energy minimum):

**C=CC/C=C(\C)[N+](=O)[O-], C6H9NO2**

Rotational constants (GHz): 3.567, 0.794, 0.687

18
C6H9NO2
O 2.01 -2.93 -0.89
H -0.25 3.90 1.30
C -0.96 0.77 -0.07
C -0.14 -2.24 0.47
N 1.73 -1.76 -1.11
C 0.19 0.03 -0.67
H -1.00 -1.79 0.95
H 0.06 1.53 1.73
H -1.15 3.51 -0.27
H -1.63 0.10 0.47
H 0.55 -2.60 1.22
H -0.47 -3.10 -0.11
O 2.36 -1.01 -1.84
C -0.63 3.16 0.61
C 0.52 -1.24 -0.42
H 0.84 0.58 -1.34
H -1.54 1.22 -0.88
C -0.47 1.86 0.85

**C#CN([C@H]1C[C@@H]1OC)S(=O)(=O)c1ncnc(C(F)F)n1, C10H10F2N4O3S**

Rotational constants (GHz): 0.685, 0.159, 0.152

30
C10H10F2N4O3S
H 1.94 3.06 -0.96
C -1.75 -0.18 -0.10
O 3.87 1.38 -0.36
C 2.80 1.63 0.47
C -1.53 -1.63 -1.78
F -5.22 -2.84 -0.52
C 1.79 2.62 0.01
N -0.93 -0.76 -0.96
S -1.06 1.03 1.04
H 4.73 -0.06 0.86
C -5.02 -1.54 -0.82
C 4.38 0.07 -0.17
H 5.21 -0.05 -0.85
N -3.06 -0.38 -0.00
C 1.23 -1.52 2.21
N 0.55 0.66 1.06
N -2.82 -1.92 -1.78
F -5.57 -1.30 -2.03
C 0.90 -0.50 1.68
H 1.51 -2.41 2.72
H 1.38 0.63 -0.92
H -0.90 -2.13 -2.50
C 1.44 1.16 0.03
H 1.32 3.25 0.75
O -1.20 2.29 0.41
H -5.51 -0.91 -0.07
H 3.00 1.56 1.54
H 3.62 -0.68 -0.38
C -3.53 -1.26 -0.88
O -1.59 0.74 2.32

**O=C/C=C/C=C/OC(F)(F)F, C6H5F3O2**

Rotational constants (GHz): 4.698, 0.300, 0.297

16
C6H5F3O2
O 1.40 -1.04 -1.67
F 3.01 -1.70 -2.94
O -3.84 1.23 2.66
C -0.38 -0.35 -0.31
C 2.72 -0.91 -1.93
F 3.47 -1.26 -0.88
H -1.03 -1.00 -0.88
C -2.22 0.39 1.15
F 3.05 0.34 -2.24
H -0.25 1.06 1.33
H -2.95 -0.23 0.64
C -0.93 0.42 0.78
C 0.92 -0.29 -0.63
C -2.69 1.20 2.27
H 1.63 0.33 -0.11
H -1.91 1.82 2.76